Calculated enthalpies of homolysis (gas phase, 298.15 K, some bonds left out, ±0.03 eV):

COC(=O)N1CC(C)CC1=O

bond: radicals formed, enthalpy of homolysis (eV)
- C-O: [CH3] (methyl radical) + CC1CC(=O)N(C([O])=O)C1, 3.760
- C-O: C[O] (methoxy radical) + CC1CC(=O)N([C]=O)C1, 4.262
- C-N: CO[C]=O + CC1C[N]C(=O)C1, 4.401
- C-C: COC(=O)N1C[CH]CC1=O + [CH3] (methyl radical), 3.836
- C-H: [CH2]OC(=O)N1CC(C)CC1=O + [H] (hydrogen atom), 4.326
- C-H: COC(=O)N1[CH]C(C)CC1=O + [H] (hydrogen atom), 4.138
- C-H: COC(=O)N1C[C](C)CC1=O + [H] (hydrogen atom), 4.181
- C-H: [CH2]C1CC(=O)N(C(=O)OC)C1 + [H] (hydrogen atom), 4.421
- C-H: COC(=O)N1CC(C)[CH]C1=O + [H] (hydrogen atom), 4.120

O=C(c1cccc2nnoc12)N(C=NO)c1ccccc1

- C-C: O=[C]N(C=NO)c1ccccc1 + [c]1cccc2nnoc12, 4.457
- C-N: O=[C]c1cccc2nnoc12 + ON=C[N]c1ccccc1, 3.251
- C-N: O=C([N]c1ccccc1)c1cccc2nnoc12 + [CH]=NO, 3.706
- N-O: [N]=CN(C(=O)c1cccc2nnoc12)c1ccccc1 + [OH] (hydroxyl radical), 2.699
- C-N: O=C([N]C=NO)c1cccc2nnoc12 + [c]1ccccc1 (phenyl radical), 3.935
- C-H: O=C(c1[c]ccc2nnoc12)N(C=NO)c1ccccc1 + [H] (hydrogen atom), 4.911
- C-H: O=C(c1c[c]cc2nnoc12)N(C=NO)c1ccccc1 + [H] (hydrogen atom), 4.951
- C-H: O=C(c1cc[c]c2nnoc12)N(C=NO)c1ccccc1 + [H] (hydrogen atom), 5.009
- C-H: O=C(c1cccc2nnoc12)N([C]=NO)c1ccccc1 + [H] (hydrogen atom), 4.682
- O-H: [O]N=CN(C(=O)c1cccc2nnoc12)c1ccccc1 + [H] (hydrogen atom), 3.726
- C-H: O=C(c1cccc2nnoc12)N(C=NO)c1[c]cccc1 + [H] (hydrogen atom), 4.934
- C-H: O=C(c1cccc2nnoc12)N(C=NO)c1c[c]ccc1 + [H] (hydrogen atom), 4.905
- C-H: O=C(c1cccc2nnoc12)N(C=NO)c1cc[c]cc1 + [H] (hydrogen atom), 4.911

COCC(=O)OCBr

- C-O: [CH3] (methyl radical) + [O]CC(=O)OCBr, 3.682
- C-O: C[O] (methoxy radical) + [CH2]C(=O)OCBr, 3.397
- C-C: [CH2]OC + O=[C]OCBr, 3.820
- C-O: COC[C]=O + [O]CBr, 4.105
- C-O: COCC([O])=O + [CH2]Br, 3.769
- C-Br: [CH2]OC(=O)COC + [Br] (bromine atom), 2.922
- C-H: [CH2]OCC(=O)OCBr + [H] (hydrogen atom), 4.236
- C-H: CO[CH]C(=O)OCBr + [H] (hydrogen atom), 3.750
- C-H: COCC(=O)O[CH]Br + [H] (hydrogen atom), 4.291

O=C(NC(Br)Cc1ccccc1)c1ccccc1

- C-N: O=[C]c1ccccc1 + [NH]C(Br)Cc1ccccc1, 4.194
- C-N: [NH]C(=O)c1ccccc1 + Br[CH]Cc1ccccc1, 4.179
- C-Br: O=C(N[CH]Cc1ccccc1)c1ccccc1 + [Br] (bromine atom), 2.825
- C-C: O=C(N[CH]Br)c1ccccc1 + [CH2]c1ccccc1 (benzyl radical), 3.311
- C-C: O=[C]NC(Br)Cc1ccccc1 + [c]1ccccc1 (phenyl radical), 4.472
- N-H: O=C([N]C(Br)Cc1ccccc1)c1ccccc1 + [H] (hydrogen atom), 4.663
- C-H: O=C(N[C](Br)Cc1ccccc1)c1ccccc1 + [H] (hydrogen atom), 4.185
- C-H: O=C(NC(Br)[CH]c1ccccc1)c1ccccc1 + [H] (hydrogen atom), 3.942
- C-H: O=C(NC(Br)Cc1[c]cccc1)c1ccccc1 + [H] (hydrogen atom), 4.881
- C-H: O=C(NC(Br)Cc1c[c]ccc1)c1ccccc1 + [H] (hydrogen atom), 4.890
- C-H: O=C(NC(Br)Cc1cc[c]cc1)c1ccccc1 + [H] (hydrogen atom), 4.900
- C-H: O=C(NC(Br)Cc1ccccc1)c1[c]cccc1 + [H] (hydrogen atom), 4.816
- C-H: O=C(NC(Br)Cc1ccccc1)c1c[c]ccc1 + [H] (hydrogen atom), 4.898
- C-H: O=C(NC(Br)Cc1ccccc1)c1cc[c]cc1 + [H] (hydrogen atom), 4.897